Enthalpies of isomers (calculated, gas phase, 298.15 K):

**C6H10O2S (±1.7 kJ/mol)**

| isomer | enthalpy above the lowest of these (kJ/mol) |
| --- | --- |
| CSC/C=C/CC(=O)O | 0.0 |
| CCCC(=O)C(=O)CS | 29.1 |
| CC(=O)C[C@@H](O)/C=C\S | 58.1 |

**C6H14N2O2 (±1.9 kJ/mol)**

| isomer | enthalpy above the lowest of these (kJ/mol) |
| --- | --- |
| CC(C)CNC(=O)[C@@H](N)O | 0.0 |
| CCNC(=O)[C@@H](N)CCO | 27.1 |
| CCNC(=O)[C@@H](N)COC | 75.0 |

**C6H9BrO (±0.8 kJ/mol)**

| isomer | enthalpy above the lowest of these (kJ/mol) |
| --- | --- |
| CC(=O)[C@@H]1CC[C@H]1Br | 0.0 |
| CC(=O)[C@@H]1CC[C@@H]1Br | 4.3 |

**C12H9F2N (±3 kJ/mol)**

| isomer | enthalpy above the lowest of these (kJ/mol) |
| --- | --- |
| N#Cc1ccc([C@@H]2C=C(C(F)F)C2)cc1 | 0.0 |
| N#Cc1ccc([C@H]2[C@@H]3[C@@H](C(F)F)[C@H]23)cc1 | 72.2 |